**Conformers, computed (gas phase, atoms numbered as in the SMILES, hydrogens last, machine-learned potential, ±0.004 eV)**

**CCO[C@@]1(OC(F)(F)F)C[C@H](N[C@H](OC)c2cncnc2O)CO1**

conformer: shape | ΔE (eV)
- 1: C1-C2-O3-C4 104°; C2-O3-C4-O5 71°; O3-C4-O5-C6 48°; C4-O5-C6-F7 163°; C10-C11-N12-C13 177° | 0.000
- 2: C1-C2-O3-C4 -166°; C2-O3-C4-O5 74°; O3-C4-O5-C6 42°; C4-O5-C6-F7 43°; C10-C11-N12-C13 166° | 0.025
- 3: C1-C2-O3-C4 174°; C2-O3-C4-O5 65°; O3-C4-O5-C6 -153°; C4-O5-C6-F7 -164°; C10-C11-N12-C13 80° | 0.049
- 4: C1-C2-O3-C4 105°; C2-O3-C4-O5 71°; O3-C4-O5-C6 -154°; C4-O5-C6-F7 -163°; C10-C11-N12-C13 173° | 0.059
- 5: C1-C2-O3-C4 -166°; C2-O3-C4-O5 73°; O3-C4-O5-C6 43°; C4-O5-C6-F7 163°; C10-C11-N12-C13 170° | 0.082

**CCO[C@@]1(OC)C[C@@H](CCc2ccccn2)CCNCO1**

- 1: C1-C2-O3-C4 169°; C2-O3-C4-O5 -65°; O3-C4-O5-C6 -60°; C7-C8-C9-C10 -72°; C8-C9-C10-C11 -72° | 0.000
- 2: C1-C2-O3-C4 -180°; C2-O3-C4-O5 62°; O3-C4-O5-C6 58°; C7-C8-C9-C10 -64°; C8-C9-C10-C11 -177°; hydrogen bond N19-H···O5 2.29 Å | 0.021
- 3: C1-C2-O3-C4 170°; C2-O3-C4-O5 -65°; O3-C4-O5-C6 -61°; C7-C8-C9-C10 -175°; C8-C9-C10-C11 51° | 0.064
- 4: C1-C2-O3-C4 -180°; C2-O3-C4-O5 163°; O3-C4-O5-C6 60°; C7-C8-C9-C10 -54°; C8-C9-C10-C11 -55°; hydrogen bond N19-H···O5 2.27 Å | 0.126
- 5: C1-C2-O3-C4 180°; C2-O3-C4-O5 56°; O3-C4-O5-C6 59°; C7-C8-C9-C10 -163°; C8-C9-C10-C11 175° | 0.142

**CCO[C@@]1(OC)C[C@@H](S(=O)(=O)Nc2cn[nH]n2)C[C@@H]1CCO**

- 1: C1-C2-O3-C4 166°; C2-O3-C4-O5 -62°; O3-C4-O5-C6 -56°; C7-C8-S9-O10 -67°; C8-S9-N12-C13 86° | 0.000
- 2: C1-C2-O3-C4 167°; C2-O3-C4-O5 -69°; O3-C4-O5-C6 -37°; C7-C8-S9-O10 -174°; C8-S9-N12-C13 71° | 0.034
- 3: C1-C2-O3-C4 105°; C2-O3-C4-O5 55°; O3-C4-O5-C6 60°; C7-C8-S9-O10 68°; C8-S9-N12-C13 60° | 0.042
- 4: C1-C2-O3-C4 162°; C2-O3-C4-O5 -63°; O3-C4-O5-C6 -49°; C7-C8-S9-O10 45°; C8-S9-N12-C13 -60° | 0.048
- 5: C1-C2-O3-C4 172°; C2-O3-C4-O5 -62°; O3-C4-O5-C6 -52°; C7-C8-S9-O10 71°; C8-S9-N12-C13 -79° | 0.059

**CCO[C@@]1(OC)C[C@H](S(=O)(=O)Nc2cn[nH]n2)C[C@@H]1CCO**

- 1: C1-C2-O3-C4 -177°; C2-O3-C4-O5 -55°; O3-C4-O5-C6 178°; C7-C8-S9-O10 -52°; C8-S9-N12-C13 59°; hydrogen bond O22-H···O3 2.04 Å | 0.000
- 2: C1-C2-O3-C4 -116°; C2-O3-C4-O5 -55°; O3-C4-O5-C6 -49°; C7-C8-S9-O10 -175°; C8-S9-N12-C13 82°; hydrogen bond O22-H···O3 1.85 Å | 0.021
- 3: C1-C2-O3-C4 164°; C2-O3-C4-O5 -60°; O3-C4-O5-C6 -56°; C7-C8-S9-O10 -62°; C8-S9-N12-C13 114° | 0.023
- 4: C1-C2-O3-C4 -180°; C2-O3-C4-O5 58°; O3-C4-O5-C6 60°; C7-C8-S9-O10 -65°; C8-S9-N12-C13 104° | 0.086
- 5: C1-C2-O3-C4 -168°; C2-O3-C4-O5 -166°; O3-C4-O5-C6 56°; C7-C8-S9-O10 156°; C8-S9-N12-C13 -171°; hydrogen bond N12-H···O5 1.94 Å; hydrogen bond O22-H···O3 1.90 Å | 0.102

**CCO[C@@]1(OC)C[C@H](S(=O)(=O)Nc2cn[nH]n2)C[C@H]1CCO**

- 1: C1-C2-O3-C4 178°; C2-O3-C4-O5 -59°; O3-C4-O5-C6 -61°; C7-C8-S9-O10 -176°; C8-S9-N12-C13 81° | 0.000
- 2: C1-C2-O3-C4 163°; C2-O3-C4-O5 -60°; O3-C4-O5-C6 -62°; C7-C8-S9-O10 70°; C8-S9-N12-C13 -59° | 0.018
- 3: C1-C2-O3-C4 163°; C2-O3-C4-O5 -60°; O3-C4-O5-C6 -60°; C7-C8-S9-O10 -70°; C8-S9-N12-C13 68° | 0.056
- 4: C1-C2-O3-C4 162°; C2-O3-C4-O5 -60°; O3-C4-O5-C6 -60°; C7-C8-S9-O10 -172°; C8-S9-N12-C13 74° | 0.088
- 5: C1-C2-O3-C4 -112°; C2-O3-C4-O5 -56°; O3-C4-O5-C6 -59°; C7-C8-S9-O10 -54°; C8-S9-N12-C13 56° | 0.131

**CCO[C@@]1(OC)C[C@H]2CCCO[C@@]2(OC)C[C@@]1(CC)C(F)F**

- 1: C1-C2-O3-C4 -152°; C2-O3-C4-O5 47°; O3-C4-O5-C6 60°; O12-C13-O14-C15 58°; C16-C17-C18-C19 61°; O3 on C4 equatorial; O5 on C4 axial; C9 on C8 equatorial; O12 on C13 axial; O14 on C13 equatorial; C18 on C17 equatorial; C20 on C17 axial; C7 on C8 axial; O14 on C13 axial; C16 on C13 equatorial | 0.000
- 2: C1-C2-O3-C4 175°; C2-O3-C4-O5 -109°; O3-C4-O5-C6 57°; O12-C13-O14-C15 59°; C16-C17-C18-C19 -177°; O3 on C4 equatorial; O5 on C4 axial; C9 on C8 equatorial; O12 on C13 axial; O14 on C13 equatorial; C18 on C17 equatorial; C20 on C17 axial; C7 on C8 axial; O14 on C13 axial; C16 on C13 equatorial | 0.011
- 3: C1-C2-O3-C4 107°; C2-O3-C4-O5 -148°; O3-C4-O5-C6 62°; O12-C13-O14-C15 61°; C16-C17-C18-C19 -31°; O3 on C4 equatorial; O5 on C4 axial; C9 on C8 equatorial; O12 on C13 axial; O14 on C13 equatorial; C18 on C17 equatorial; C20 on C17 axial; C7 on C8 axial; O14 on C13 axial; C16 on C13 equatorial | 0.036
- 4: C1-C2-O3-C4 -99°; C2-O3-C4-O5 -102°; O3-C4-O5-C6 55°; O12-C13-O14-C15 61°; C16-C17-C18-C19 -33°; O3 on C4 equatorial; O5 on C4 axial; C9 on C8 equatorial; O12 on C13 axial; O14 on C13 equatorial; C18 on C17 equatorial; C20 on C17 axial; C7 on C8 axial; O14 on C13 axial; C16 on C13 equatorial | 0.060
- 5: C1-C2-O3-C4 71°; C2-O3-C4-O5 -82°; O3-C4-O5-C6 -34°; O12-C13-O14-C15 60°; C16-C17-C18-C19 67°; O3 on C4 equatorial; O5 on C4 axial; C9 on C8 equatorial; O12 on C13 axial; O14 on C13 equatorial; C18 on C17 equatorial; C20 on C17 axial; C7 on C8 axial; O14 on C13 axial; C16 on C13 equatorial | 0.066